Calculated bonds broken and formed (gas phase, 298.15 K, bond dissociation enthalpies in kJ/mol, machine-learned potential, ±3 kJ/mol)

C#CCOC(=O)c1cccc(C(F)(F)F)c1 + CCl → C#CC + O=C(OCCl)c1cccc(C(F)(F)F)c1; broken C-C in C#CCOC(=O)c1cccc(C(F)(F)F)c1 506, C-Cl in CCl 350; formed C-C in C#CC 528, C-Cl in O=C(OCCl)c1cccc(C(F)(F)F)c1 337; ΔH 856 - 865 = -9 kJ/mol